**Calculated proton affinities (gas phase, 298.15 K, ±0.5 kcal/mol)**

CN(C)Cn1ncnn1

{"ion_formed": "C[NH+](C)Cn1ncnn1", "atom": "N", "proton_affinity_kcal_per_mol": 213.9}
{"ion_formed": "CN(C)Cn1nc[nH+]n1", "atom": "N", "proton_affinity_kcal_per_mol": 210.8}
{"ion_formed": "CN(C)Cn1ncn[nH+]1", "atom": "N", "proton_affinity_kcal_per_mol": 200.1}
{"ion_formed": "CN(C)Cn1nnc[nH+]1", "atom": "N", "proton_affinity_kcal_per_mol": 198.7}

Nn1cccc1

{"ion_formed": "[NH3+]n1cccc1", "atom": "N", "proton_affinity_kcal_per_mol": 196.2}

CC=CC(=O)CC(=O)O

{"ion_formed": "CC=CC(=[OH+])CC(=O)O", "atom": "O", "proton_affinity_kcal_per_mol": 211.9}

C=CC(COC)N=C=O

{"ion_formed": "C=CC(COC)[NH+]=C=O", "atom": "N", "proton_affinity_kcal_per_mol": 196.6}
{"ion_formed": "C=CC(C[OH+]C)N=C=O", "atom": "O", "proton_affinity_kcal_per_mol": 195.9}
{"ion_formed": "C=CC(COC)N=C=[OH+]", "atom": "O", "proton_affinity_kcal_per_mol": 178.2}

CSC1CC=CC(=O)C1

{"ion_formed": "CSC1CC=CC(=[OH+])C1", "atom": "O", "proton_affinity_kcal_per_mol": 205.3}
{"ion_formed": "C[SH+]C1CC=CC(=O)C1", "atom": "S", "proton_affinity_kcal_per_mol": 198.4}